## Bond dissociation enthalpies, calculated (gas phase, 298.15 K, some bonds left out, from a machine-learned potential, ±0.4 kcal/mol)

### C=C(C)C(C)N=O

bond: radicals formed; bond dissociation enthalpy (kcal/mol)
C-H: [CH]=C(C)C(C)N=O + [H] (hydrogen atom); 112.0
C-C: C=[C]C(C)N=O + [CH3] (methyl radical); 97.8
C-H: [CH2]C(=C)C(C)N=O + [H] (hydrogen atom); 88.7
C-C: C=[C]C + C[CH]N=O; 67.1
C-H: C=C(C)[C](C)N=O + [H] (hydrogen atom); 64.7
C-C: C=C(C)[CH]N=O + [CH3] (methyl radical); 55.4
C-N: C=C(C)[CH]C + [N]=O; 26.8

### FN1CCOC(Cl)C1

C-H: FN1C[CH]OC(Cl)C1 + [H] (hydrogen atom); 99.2
C-H: FN1CCO[C](Cl)C1 + [H] (hydrogen atom); 96.6
C-Cl: FN1C[CH]OCC1 + [Cl] (chlorine atom); 83.0
F-N: [F] (fluorine atom) + ClC1C[N]CCO1; 70.4